Computed positions (Å) and forces (eV/Å, ±0.009), distorted molecules. Atoms in the order of the SMILES, hydrogens last

C=C[C@H](F)N/C=C\CCl:

Energy above the relaxed shape: 2.672 eV

atom x y z Fx Fy Fz
C1 -2.764 -0.820 -1.678 0.029 -0.006 0.029
C2 -2.088 -0.944 -0.539 -0.100 0.047 -0.041
C3 -1.431 0.199 0.168 0.160 -0.260 -0.097
F4 -1.687 1.387 -0.524 -0.057 0.116 -0.041
N5 -0.041 -0.028 0.305 -2.399 -0.503 -0.450
C6 0.697 0.799 1.138 -8.055 -0.721 -0.951
C7 1.889 0.605 0.993 9.968 7.502 7.366
C8 2.875 -0.094 0.372 1.226 -3.562 -2.978
Cl9 2.823 0.309 -1.399 0.262 -0.106 -0.532
H10 -2.880 0.142 -2.154 -0.005 0.000 0.002
H11 -3.211 -1.681 -2.149 0.001 -0.013 -0.017
H12 -1.971 -1.905 -0.056 0.003 -0.015 0.007
H13 -1.856 0.345 1.162 -0.011 0.011 0.005
H14 0.420 -0.311 -0.548 -0.089 0.094 -0.051
H15 0.110 1.445 1.777 0.529 0.054 0.076
H16 2.520 1.515 1.855 -1.658 -2.426 -2.323
H17 3.921 -0.048 0.650 -0.354 0.445 0.355
H18 2.532 -1.124 0.428 0.552 -0.655 -0.358

[N-]=[N+]=N[C@H]1CCC[C@@H]1CN:

Energy above the relaxed shape: 0.420 eV

atom x y z Fx Fy Fz
N1 -2.003 -1.152 2.709 -3.432 1.374 4.137
N2 -1.300 -1.419 1.919 4.204 -1.750 -5.360
N3 -0.607 -1.846 0.949 -0.031 0.692 1.005
C4 0.416 -0.835 0.458 -1.550 -0.396 -0.966
C5 1.069 -1.477 -0.783 -0.572 0.325 0.511
C6 0.145 -1.045 -1.928 -0.461 -0.775 0.305
C7 -0.239 0.396 -1.615 2.451 -0.880 0.550
C8 -0.313 0.416 -0.089 -1.527 0.539 0.152
C9 0.188 1.716 0.485 1.829 -0.862 1.583
N10 0.004 1.686 1.984 -0.213 0.228 -1.053
H11 1.055 -0.547 1.259 0.700 -0.052 0.572
H12 2.019 -0.992 -0.938 0.596 -0.110 0.042
H13 1.169 -2.563 -0.639 0.135 0.473 -0.243
H14 0.583 -1.205 -2.900 0.211 0.117 -0.350
H15 -0.742 -1.667 -1.881 -0.277 -0.158 -0.048
H16 0.629 1.001 -1.911 -0.265 0.233 -0.076
H17 -1.091 0.728 -2.129 -1.169 0.495 -0.508
H18 -1.381 0.363 0.195 0.288 -0.206 -0.031
H19 -0.216 2.576 -0.014 -0.412 0.428 -0.222
H20 1.296 1.704 0.300 -0.755 0.354 0.232
H21 0.382 2.519 2.414 0.189 0.042 -0.106
H22 -0.990 1.723 2.198 0.065 -0.109 -0.124

COC/N=C/S:

Energy above the relaxed shape: 0.914 eV

atom x y z Fx Fy Fz
C1 0.102 1.745 0.454 0.669 1.807 -0.961
O2 -0.662 1.075 -0.498 -0.314 -1.267 -0.086
C3 -1.182 -0.183 0.062 -1.256 4.405 0.264
N4 -0.307 -1.211 0.099 3.175 -3.396 -0.834
C5 0.799 -1.254 -0.615 -4.793 5.527 0.817
S6 1.894 -2.428 -0.695 1.569 -3.968 0.676
H7 -0.478 2.094 1.302 -0.159 -0.238 0.306
H8 0.448 2.639 -0.082 -0.118 0.041 0.279
H9 1.029 1.277 0.762 -0.039 -0.725 0.266
H10 -2.093 -0.348 -0.514 0.149 -0.515 -0.066
H11 -1.499 0.196 1.070 0.141 -1.185 -0.367
H12 1.020 -0.277 -1.189 0.080 -1.625 0.546
H13 1.155 -3.380 0.060 0.894 1.137 -0.839

C#CC[C@H]1C[C@H]1CC(=O)O:

Energy above the relaxed shape: 1.989 eV

atom x y z Fx Fy Fz
C1 -2.154 -0.378 -2.682 -1.244 -1.944 -1.192
C2 -1.634 0.333 -1.881 0.188 1.982 0.765
C3 -1.010 1.350 -1.006 1.317 0.494 -5.619
C4 0.428 1.000 -0.935 1.464 3.466 -3.817
C5 1.127 1.340 0.318 4.080 6.234 2.338
C6 1.015 0.034 -0.116 -1.719 -7.458 2.530
C7 0.073 -0.942 0.697 -0.148 3.674 1.856
C8 0.808 -1.587 1.863 0.906 -0.546 -1.348
O9 2.046 -1.660 1.985 -3.718 0.034 0.489
O10 -0.171 -2.225 2.624 3.702 -0.296 1.266
H11 -2.690 -1.134 -3.245 0.510 0.635 0.248
H12 -1.130 2.420 -1.421 0.100 -1.738 0.427
H13 -1.474 1.324 -0.142 -2.005 -0.053 4.481
H14 1.082 1.204 -1.882 -1.739 -0.184 1.580
H15 0.609 1.850 1.155 -0.206 -1.069 -0.573
H16 2.196 1.887 0.301 -2.376 -1.453 -0.349
H17 1.853 -0.534 -0.441 0.708 0.030 -0.363
H18 -0.466 -1.663 0.157 -0.212 -1.178 -1.030
H19 -0.823 -0.319 1.179 1.938 -1.117 -0.833
H20 0.434 -2.675 3.300 -1.545 0.487 -0.855

CS(=O)(=O)CC=C=CN:

Energy above the relaxed shape: 7.012 eV

atom x y z Fx Fy Fz
C1 1.255 -0.838 1.449 0.427 -1.250 -3.913
S2 1.926 0.733 0.839 6.769 -1.230 3.578
O3 3.419 0.636 0.430 -4.716 -0.239 2.114
O4 1.413 1.781 1.650 0.395 0.903 2.098
C5 1.180 1.030 -0.485 -5.962 2.002 -12.940
C6 -0.451 1.277 -0.491 7.103 -5.944 -3.194
C7 -1.236 0.464 -1.002 -7.221 -5.640 -2.391
C8 -2.419 -0.362 -1.357 7.170 1.766 11.417
N9 -2.529 -1.698 -0.750 -4.806 1.170 -2.471
H10 1.792 -1.147 2.275 0.920 -0.034 2.175
H11 0.124 -0.884 1.598 1.764 0.270 -0.557
H12 1.754 -1.583 0.637 -1.921 1.398 1.498
H13 1.224 0.275 -1.393 0.656 0.905 2.143
H14 1.488 2.049 -1.120 0.061 -2.502 2.420
H15 -0.629 1.962 0.061 -2.717 8.782 6.590
H16 -2.463 -0.429 -2.251 -1.771 -0.314 -11.372
H17 -2.459 -1.542 0.243 -0.693 -0.465 0.495
H18 -3.738 -1.927 -1.137 4.540 0.423 2.309

O=CCC(=O)/N=C\CO:

Energy above the relaxed shape: 0.194 eV

atom x y z Fx Fy Fz
O1 0.457 1.192 -1.268 -0.961 0.475 -0.546
C2 1.568 1.082 -0.842 -0.019 -1.728 1.050
C3 1.957 -0.015 0.135 0.382 0.755 -0.041
C4 0.849 -0.897 0.630 -0.049 -0.798 0.164
O5 0.860 -2.100 0.462 -0.034 0.430 0.000
N6 -0.080 -0.243 1.443 1.791 0.032 0.345
C7 -1.267 -0.094 1.093 -1.731 0.531 0.562
C8 -1.881 -0.541 -0.167 -0.699 0.946 -1.900
O9 -2.458 0.631 -0.835 1.609 -0.003 -0.026
H10 2.373 1.711 -1.149 0.756 0.817 -0.376
H11 2.743 -0.617 -0.296 0.100 -0.307 -0.371
H12 2.446 0.474 0.976 -0.102 0.138 0.272
H13 -1.924 0.474 1.778 0.236 -0.377 -0.365
H14 -2.735 -1.187 -0.025 -0.118 -0.229 0.385
H15 -1.186 -1.059 -0.840 -0.046 0.184 0.302
H16 -1.685 1.156 -1.178 -1.114 -0.864 0.547

Cl/C=C/C=C/C1CC1:

Energy above the relaxed shape: 1.296 eV

atom x y z Fx Fy Fz
Cl1 -4.882 0.574 -0.126 0.128 -0.022 0.001
C2 -3.244 0.523 0.404 0.279 0.042 0.209
C3 -2.275 -0.059 -0.307 -2.669 -0.711 -2.371
C4 -0.942 -0.197 -0.044 -0.334 5.255 9.630
C5 0.083 -0.691 -0.554 3.686 -3.036 -4.132
C6 1.506 -0.747 -0.161 -0.111 0.186 0.262
C7 2.080 0.188 0.861 0.011 0.020 -0.023
C8 2.440 0.362 -0.588 -0.068 0.013 0.026
H9 -3.078 1.000 1.358 0.037 0.001 0.009
H10 -2.516 -0.519 -1.257 -0.708 0.025 -0.224
H11 -0.677 0.356 1.103 -0.713 -1.358 -2.887
H12 -0.170 -1.162 -1.499 0.583 -0.381 -0.475
H13 1.942 -1.737 -0.191 -0.081 -0.003 -0.019
H14 1.426 0.926 1.300 -0.035 -0.007 -0.005
H15 2.833 -0.202 1.526 0.004 -0.013 0.014
H16 3.435 0.094 -0.906 -0.021 -0.017 -0.016
H17 1.995 1.196 -1.110 0.009 0.004 0.002

CS(=O)(=O)OCC(=O)NCC(F)(F)F:

Energy above the relaxed shape: 8.507 eV

atom x y z Fx Fy Fz
C1 2.126 0.798 -2.792 2.366 0.937 0.054
S2 1.017 -0.314 -1.945 19.051 -1.649 3.034
O3 1.808 -1.514 -2.069 -1.936 -0.815 -0.391
O4 -0.222 -0.210 -2.286 -13.542 1.292 -2.720
O5 1.517 0.177 -0.507 -1.229 0.989 0.626
C6 1.606 -0.740 0.605 -1.065 7.095 4.387
C7 0.192 -0.776 1.308 17.584 -8.356 10.823
O8 0.137 -1.333 2.399 0.068 0.039 0.912
N9 -0.638 -0.406 0.667 -19.802 2.934 2.319
C10 -2.124 -0.317 1.263 3.804 -6.163 3.303
C11 -2.721 0.866 1.643 1.660 5.899 5.671
F12 -2.852 1.825 0.850 -0.036 2.272 -3.971
F13 -3.808 0.823 2.320 -2.622 -2.124 0.453
F14 -1.900 1.583 2.743 0.026 -1.852 -1.983
H15 1.917 1.874 -2.700 -0.344 -0.454 0.074
H16 2.021 0.505 -3.840 0.221 0.114 0.080
H17 3.327 0.689 -2.442 -3.699 -0.212 -0.805
H18 1.924 -1.596 0.287 1.819 -5.197 -1.552
H19 2.366 -0.224 1.482 -2.070 -1.499 -2.826
H20 -0.735 -0.058 -0.082 -0.089 5.892 -12.997
H21 -2.182 -0.909 2.366 1.078 1.429 -2.870
H22 -2.714 -1.001 0.749 -1.243 -0.571 -1.622